Reaction enthalpies from bond strengths (calculated, isolated molecules, 298.15 K, bond dissociation enthalpies in kcal/mol, machine-learned potential, ±0.6 kcal/mol)

CC(C)(CCc1ccccc1)c1ccccc1 + ClCl -> CC(C)(CCc1ccccc1)c1ccc(Cl)cc1 + Cl: ΔH -29.6 kcal/mol
  broken: C-H in CC(C)(CCc1ccccc1)c1ccccc1 113.0, Cl-Cl in ClCl 57.8
  formed: C-Cl in CC(C)(CCc1ccccc1)c1ccc(Cl)cc1 97.4, H-Cl in Cl 103.0

OCCC(O)CBr + S -> OCS + CC(O)CBr: ΔH 4.4 kcal/mol
  broken: C-C in OCCC(O)CBr 89.0, S-H in S 90.9
  formed: C-S in OCS 72.8, C-H in CC(O)CBr 102.7

COc1ccc(C=Cc2ccccc2)cc1 + Br -> BrC=Cc1ccccc1 + COc1ccccc1: ΔH 11.8 kcal/mol
  broken: C-C in COc1ccc(C=Cc2ccccc2)cc1 118.2, Br-H in Br 87.2
  formed: C-Br in BrC=Cc1ccccc1 79.9, C-H in COc1ccccc1 113.7

C1=C(C2CO2)C1Cc1ccccc1 + CCl -> CC1C=C1C1CO1 + ClCc1ccccc1: ΔH 1.2 kcal/mol
  broken: C-C in C1=C(C2CO2)C1Cc1ccccc1 79.2, C-Cl in CCl 83.6
  formed: C-C in CC1C=C1C1CO1 90.0, C-Cl in ClCc1ccccc1 71.6